# Conformers, calculated (gas phase, atoms numbered as in the SMILES, hydrogens last, machine-learned potential, ±0.1 kcal/mol)

## CO/C(CC1CCC1)=N\CC(C)C

conformer	shape	energy above the lowest (kcal/mol)
1	C1-O2-C3-C4 23°; O2-C3-C4-C5 76°; C3-C4-C5-C6 66°; C3-N9-C10-C11 174°; N9-C10-C11-C12 62°	0.00
2	C1-O2-C3-C4 -21°; O2-C3-C4-C5 -77°; C3-C4-C5-C6 -63°; C3-N9-C10-C11 -178°; N9-C10-C11-C12 62°	0.17
3	C1-O2-C3-C4 -3°; O2-C3-C4-C5 -179°; C3-C4-C5-C6 176°; C3-N9-C10-C11 104°; N9-C10-C11-C12 -65°	0.18
4	C1-O2-C3-C4 22°; O2-C3-C4-C5 76°; C3-C4-C5-C6 168°; C3-N9-C10-C11 174°; N9-C10-C11-C12 -62°	0.52
5	C1-O2-C3-C4 -4°; O2-C3-C4-C5 -176°; C3-C4-C5-C6 174°; C3-N9-C10-C11 86°; N9-C10-C11-C12 -176°	0.74

## CO/C(CC1CCC1)=N\CCC(=O)O

conformer	shape	energy above the lowest (kcal/mol)
1	C1-O2-C3-C4 -6°; O2-C3-C4-C5 -174°; C3-C4-C5-C6 74°; C3-N9-C10-C11 -160°; N9-C10-C11-C12 -59°; hydrogen bond O14-H···N9 1.76 Å	0.00
2	C1-O2-C3-C4 17°; O2-C3-C4-C5 80°; C3-C4-C5-C6 67°; C3-N9-C10-C11 169°; N9-C10-C11-C12 60°; hydrogen bond O14-H···N9 1.78 Å	0.71
3	C1-O2-C3-C4 -15°; O2-C3-C4-C5 -81°; C3-C4-C5-C6 -169°; C3-N9-C10-C11 164°; N9-C10-C11-C12 60°; hydrogen bond O14-H···N9 1.78 Å	1.09
4	C1-O2-C3-C4 1°; O2-C3-C4-C5 -178°; C3-C4-C5-C6 69°; C3-N9-C10-C11 171°; N9-C10-C11-C12 -55°	2.23

## CO/C(CC1CCC1)=N/CCF

conformer	shape	energy above the lowest (kcal/mol)
1	C1-O2-C3-C4 -178°; O2-C3-C4-C5 74°; C3-C4-C5-C6 175°; C3-N9-C10-C11 -100°; N9-C10-C11-F12 69°	0.00
2	C1-O2-C3-C4 -178°; O2-C3-C4-C5 87°; C3-C4-C5-C6 50°; C3-N9-C10-C11 -101°; N9-C10-C11-F12 69°	0.16
3	C1-O2-C3-C4 179°; O2-C3-C4-C5 42°; C3-C4-C5-C6 65°; C3-N9-C10-C11 100°; N9-C10-C11-F12 -71°	0.61
4	C1-O2-C3-C4 179°; O2-C3-C4-C5 6°; C3-C4-C5-C6 -73°; C3-N9-C10-C11 101°; N9-C10-C11-F12 -69°	0.91
5	C1-O2-C3-C4 179°; O2-C3-C4-C5 10°; C3-C4-C5-C6 69°; C3-N9-C10-C11 -174°; N9-C10-C11-F12 180°	1.12

## CO/C(CC1CCC1)=N\CCF

conformer	shape	energy above the lowest (kcal/mol)
1	C1-O2-C3-C4 -1°; O2-C3-C4-C5 -177°; C3-C4-C5-C6 175°; C3-N9-C10-C11 180°; N9-C10-C11-F12 -180°	0.00
2	C1-O2-C3-C4 -2°; O2-C3-C4-C5 177°; C3-C4-C5-C6 -173°; C3-N9-C10-C11 -171°; N9-C10-C11-F12 70°	1.21
3	C1-O2-C3-C4 32°; O2-C3-C4-C5 70°; C3-C4-C5-C6 72°; C3-N9-C10-C11 104°; N9-C10-C11-F12 -68°	1.44
4	C1-O2-C3-C4 -3°; O2-C3-C4-C5 179°; C3-C4-C5-C6 -176°; C3-N9-C10-C11 82°; N9-C10-C11-F12 65°	1.54
5	C1-O2-C3-C4 16°; O2-C3-C4-C5 86°; C3-C4-C5-C6 -44°; C3-N9-C10-C11 -86°; N9-C10-C11-F12 -174°	1.55

## CO/C(CC1CCC1)=N/C[Si](C)(C)C

conformer	shape	energy above the lowest (kcal/mol)
1	C1-O2-C3-C4 -178°; O2-C3-C4-C5 96°; C3-C4-C5-C6 -169°; C3-N9-C10-Si11 122°; N9-C10-Si11-C12 -61°	0.00
2	C1-O2-C3-C4 177°; O2-C3-C4-C5 -92°; C3-C4-C5-C6 66°; C3-N9-C10-Si11 102°; N9-C10-Si11-C12 178°	0.17
3	C1-O2-C3-C4 -178°; O2-C3-C4-C5 88°; C3-C4-C5-C6 -57°; C3-N9-C10-Si11 -103°; N9-C10-Si11-C12 -59°	0.38
4	C1-O2-C3-C4 -179°; O2-C3-C4-C5 71°; C3-C4-C5-C6 175°; C3-N9-C10-Si11 134°; N9-C10-Si11-C12 -178°	0.73

## CO/C(C[C@@H]1CO1)=N\CC(C)=O

conformer	shape	energy above the lowest (kcal/mol)
1	C1-O2-C3-C4 -5°; O2-C3-C4-C5 91°; C3-C4-C5-C6 36°; C3-N8-C9-C10 -173°; N8-C9-C10-C11 32°	0.00
2	C1-O2-C3-C4 7°; O2-C3-C4-C5 85°; C3-C4-C5-C6 31°; C3-N8-C9-C10 73°; N8-C9-C10-C11 176°	0.06
3	C1-O2-C3-C4 32°; O2-C3-C4-C5 -85°; C3-C4-C5-C6 168°; C3-N8-C9-C10 70°; N8-C9-C10-C11 168°	0.12